Bond dissociation enthalpy by substituent (calculated, isolated molecules, 298.15 K, ±0.5 kcal/mol):

substituent: molecule, product, bond dissociation enthalpy (kcal/mol)
dimethylamino: CN(C)c1cccc(NCC(C)(C)C)c1, CN(C)c1c[c]cc(NCC(C)(C)C)c1 + [H], 112.0
ethyl: CCc1cccc(NCC(C)(C)C)c1, CCc1c[c]cc(NCC(C)(C)C)c1 + [H], 112.1
H: CC(C)(C)CNc1ccccc1, CC(C)(C)CNc1c[c]ccc1 + [H], 112.2
methoxy: COc1cccc(NCC(C)(C)C)c1, COc1c[c]cc(NCC(C)(C)C)c1 + [H], 112.2
amino: CC(C)(C)CNc1cccc(N)c1, CC(C)(C)CNc1c[c]cc(N)c1 + [H], 112.2
hydroxy: CC(C)(C)CNc1cccc(O)c1, CC(C)(C)CNc1c[c]cc(O)c1 + [H], 112.4
bromo: CC(C)(C)CNc1cccc(Br)c1, CC(C)(C)CNc1c[c]cc(Br)c1 + [H], 112.4
acetamido: CC(=O)Nc1cccc(NCC(C)(C)C)c1, CC(=O)Nc1c[c]cc(NCC(C)(C)C)c1 + [H], 112.4
acetyl: CC(=O)c1cccc(NCC(C)(C)C)c1, CC(=O)c1c[c]cc(NCC(C)(C)C)c1 + [H], 112.5
ethynyl: C#Cc1cccc(NCC(C)(C)C)c1, C#Cc1c[c]cc(NCC(C)(C)C)c1 + [H], 112.6
carboxy: CC(C)(C)CNc1cccc(C(=O)O)c1, CC(C)(C)CNc1c[c]cc(C(=O)O)c1 + [H], 112.6
methylsulfonyl: CC(C)(C)CNc1cccc(S(C)(=O)=O)c1, CC(C)(C)CNc1c[c]cc(S(C)(=O)=O)c1 + [H], 112.7